**Bond dissociation enthalpy by substituent (computed, gas phase, 298.15 K, ±0.4 kcal/mol)**

substituent: molecule | product | bond dissociation enthalpy (kcal/mol)
vinyl: C=CCC(C)CS | C=C[CH]C(C)CS + [H] | 86.2
phenyl: CC(CS)Cc1ccccc1 | CC([CH]c1ccccc1)CS + [H] | 88.9
carbamoyl: CC(CS)CC(N)=O | CC([CH]C(N)=O)CS + [H] | 95.3
methoxy: COCC(C)CS | CO[CH]C(C)CS + [H] | 95.4
ethyl: CCCC(C)CS | CC[CH]C(C)CS + [H] | 98.7
benzyl: CC(CS)CCc1ccccc1 | CC([CH]Cc1ccccc1)CS + [H] | 99.0
methylsulfonyl: CC(CS)CS(C)(=O)=O | CC([CH]S(C)(=O)=O)CS + [H] | 99.7
H: CC(C)CS | [CH2]C(C)CS + [H] | 101.9

2-oxopropyl: CC(=O)CCCC(C)Cl | CC(=O)CC[CH]C(C)Cl + [H] | 97.6
benzyl: CC(Cl)CCCc1ccccc1 | CC(Cl)[CH]CCc1ccccc1 + [H] | 98.0
aminomethyl: CC(Cl)CCCN | CC(Cl)[CH]CCN + [H] | 98.6
hydroxy: CC(Cl)CCO | CC(Cl)[CH]CO + [H] | 98.9
trifluoromethyl: CC(Cl)CCC(F)(F)F | CC(Cl)[CH]CC(F)(F)F + [H] | 99.3
nitro: CC(Cl)CC[N+](=O)[O-] | CC(Cl)[CH]C[N+](=O)[O-] + [H] | 99.9
fluoro: CC(Cl)CCF | CC(Cl)[CH]CF + [H] | 99.9
cyano: CC(Cl)CCC#N | CC(Cl)[CH]CC#N + [H] | 100.1